**Bonds broken and formed (calculated, gas phase, 298.15 K, bond dissociation enthalpies in kcal/mol, machine-learned potential, ±0.5 kcal/mol)**

CCC(Cl)C1CCC1 + ClCl (chlorine) → ClCCC(Cl)C1CCC1 + Cl (hydrogen chloride): ΔH -29.1 kcal/mol
  broken: C-H in CCC(Cl)C1CCC1 101.7, Cl-Cl in ClCl (chlorine) 57.8
  formed: C-Cl in ClCCC(Cl)C1CCC1 85.6, H-Cl in Cl (hydrogen chloride) 103.0

CCC(Cl)CC(C)=O + BrBr (bromine) → CCBr (bromoethane) + CC(=O)CC(Cl)Br: ΔH -1.4 kcal/mol
  broken: C-C in CCC(Cl)CC(C)=O 88.7, Br-Br in BrBr (bromine) 46.0
  formed: C-Br in CCBr (bromoethane) 70.9, C-Br in CC(=O)CC(Cl)Br 65.2

CCC(Cl)CCO + OO (hydrogen peroxide) → O (water) + OCCC(Cl)CCO: ΔH -61.0 kcal/mol
  broken: H-C in CCC(Cl)CCO 102.3, O-O in OO (hydrogen peroxide) 50.1
  formed: H-O in O (water) 118.6, C-O in OCCC(Cl)CCO 94.8

CCC(Cl)CO + S (hydrogen sulfide) → CC(S)C(Cl)CO + [H][H] (hydrogen): ΔH 13.0 kcal/mol
  broken: C-H in CCC(Cl)CO 97.7, S-H in S (hydrogen sulfide) 90.9
  formed: C-S in CC(S)C(Cl)CO 71.5, H-H in [H][H] (hydrogen) 104.1

CCC(Cl)COC + S (hydrogen sulfide) → COCS + CCCCl: ΔH 6.1 kcal/mol
  broken: C-C in CCC(Cl)COC 85.3, S-H in S (hydrogen sulfide) 90.9
  formed: C-S in COCS 72.4, C-H in CCCCl 97.7

CCC(Cl)Cl + BrBr (bromine) → Br (hydrogen bromide) + CCC(Cl)(Cl)Br: ΔH -5.6 kcal/mol
  broken: H-C in CCC(Cl)Cl 94.9, Br-Br in BrBr (bromine) 46.0
  formed: H-Br in Br (hydrogen bromide) 87.2, C-Br in CCC(Cl)(Cl)Br 59.3

CCC(Cl)S(C)(=O)=O + ClCl (chlorine) → CCCl (chloroethane) + CS(=O)(=O)C(Cl)Cl: ΔH -13.2 kcal/mol
  broken: C-C in CCC(Cl)S(C)(=O)=O 89.6, Cl-Cl in ClCl (chlorine) 57.8
  formed: C-Cl in CCCl (chloroethane) 84.7, C-Cl in CS(=O)(=O)C(Cl)Cl 75.9